## Bond strengths, calculated (isolated molecules, 298.15 K, some bonds left out, ±0.5 kcal/mol)

### COC(=O)CNC(=O)C(N)C1CO1

{"bond": "C-C", "radicals_formed": "COC(=O)CN[C]=O + N[CH]C1CO1", "bond_dissociation_enthalpy_kcal_per_mol": 79.9}
{"bond": "C-N", "radicals_formed": "COC(=O)CNC(=O)[CH]C1CO1 + [NH2] (amino radical)", "bond_dissociation_enthalpy_kcal_per_mol": 81.3}
{"bond": "C-H", "radicals_formed": "COC(=O)CNC(=O)[C](N)C1CO1 + [H] (hydrogen atom)", "bond_dissociation_enthalpy_kcal_per_mol": 83.2}
{"bond": "C-H", "radicals_formed": "COC(=O)[CH]NC(=O)C(N)C1CO1 + [H] (hydrogen atom)", "bond_dissociation_enthalpy_kcal_per_mol": 84.0}
{"bond": "C-C", "radicals_formed": "COC(=O)CNC(=O)[CH]N + [CH]1CO1", "bond_dissociation_enthalpy_kcal_per_mol": 84.3}
{"bond": "C-C", "radicals_formed": "CO[C]=O + [CH2]NC(=O)C(N)C1CO1", "bond_dissociation_enthalpy_kcal_per_mol": 86.4}
{"bond": "C-O", "radicals_formed": "[CH3] (methyl radical) + NC(C(=O)NCC([O])=O)C1CO1", "bond_dissociation_enthalpy_kcal_per_mol": 89.5}
{"bond": "C-N", "radicals_formed": "[CH2]C(=O)OC + [NH]C(=O)C(N)C1CO1", "bond_dissociation_enthalpy_kcal_per_mol": 95.4}
{"bond": "C-N", "radicals_formed": "COC(=O)C[NH] + NC([C]=O)C1CO1", "bond_dissociation_enthalpy_kcal_per_mol": 99.0}
{"bond": "C-H", "radicals_formed": "[CH2]OC(=O)CNC(=O)C(N)C1CO1 + [H] (hydrogen atom)", "bond_dissociation_enthalpy_kcal_per_mol": 99.9}
{"bond": "N-H", "radicals_formed": "COC(=O)CNC(=O)C([NH])C1CO1 + [H] (hydrogen atom)", "bond_dissociation_enthalpy_kcal_per_mol": 100.7}
{"bond": "C-O", "radicals_formed": "C[O] (methoxy radical) + NC(C(=O)NC[C]=O)C1CO1", "bond_dissociation_enthalpy_kcal_per_mol": 101.2}
{"bond": "C-H", "radicals_formed": "COC(=O)CNC(=O)C(N)[C]1CO1 + [H] (hydrogen atom)", "bond_dissociation_enthalpy_kcal_per_mol": 104.0}
{"bond": "C-H", "radicals_formed": "COC(=O)CNC(=O)C(N)C1[CH]O1 + [H] (hydrogen atom)", "bond_dissociation_enthalpy_kcal_per_mol": 104.7}
{"bond": "N-H", "radicals_formed": "COC(=O)C[N]C(=O)C(N)C1CO1 + [H] (hydrogen atom)", "bond_dissociation_enthalpy_kcal_per_mol": 112.5}

### CC(Oc1ccccc1)c1n[nH]nc1F

{"bond": "C-O", "radicals_formed": "C[CH]c1n[nH]nc1F + [O]c1ccccc1 (phenoxy radical)", "bond_dissociation_enthalpy_kcal_per_mol": 56.3}
{"bond": "C-C", "radicals_formed": "[CH3] (methyl radical) + Fc1n[nH]nc1[CH]Oc1ccccc1", "bond_dissociation_enthalpy_kcal_per_mol": 80.8}
{"bond": "C-H", "radicals_formed": "C[C](Oc1ccccc1)c1n[nH]nc1F + [H] (hydrogen atom)", "bond_dissociation_enthalpy_kcal_per_mol": 88.6}
{"bond": "C-O", "radicals_formed": "CC([O])c1n[nH]nc1F + [c]1ccccc1 (phenyl radical)", "bond_dissociation_enthalpy_kcal_per_mol": 103.6}
{"bond": "C-H", "radicals_formed": "[CH2]C(Oc1ccccc1)c1n[nH]nc1F + [H] (hydrogen atom)", "bond_dissociation_enthalpy_kcal_per_mol": 104.6}
{"bond": "N-H", "radicals_formed": "CC(Oc1ccccc1)C1=N[N]N=C1F + [H] (hydrogen atom)", "bond_dissociation_enthalpy_kcal_per_mol": 105.5}
{"bond": "C-C", "radicals_formed": "C[CH]Oc1ccccc1 + Fc1[c]n[nH]n1", "bond_dissociation_enthalpy_kcal_per_mol": 108.6}
{"bond": "C-H", "radicals_formed": "CC(Oc1c[c]ccc1)c1n[nH]nc1F + [H] (hydrogen atom)", "bond_dissociation_enthalpy_kcal_per_mol": 112.4}
{"bond": "C-H", "radicals_formed": "CC(Oc1[c]cccc1)c1n[nH]nc1F + [H] (hydrogen atom)", "bond_dissociation_enthalpy_kcal_per_mol": 112.8}
{"bond": "C-H", "radicals_formed": "CC(Oc1cc[c]cc1)c1n[nH]nc1F + [H] (hydrogen atom)", "bond_dissociation_enthalpy_kcal_per_mol": 113.7}
{"bond": "C-F", "radicals_formed": "CC(Oc1ccccc1)c1[c]n[nH]n1 + [F] (fluorine atom)", "bond_dissociation_enthalpy_kcal_per_mol": 129.2}

### COC(=O)C1CCC(=O)O1

{"bond": "C-C", "radicals_formed": "CO[C]=O + O=C1CC[CH]O1", "bond_dissociation_enthalpy_kcal_per_mol": 88.8}
{"bond": "C-H", "radicals_formed": "COC(=O)[C]1CCC(=O)O1 + [H] (hydrogen atom)", "bond_dissociation_enthalpy_kcal_per_mol": 88.9}
{"bond": "C-O", "radicals_formed": "[CH3] (methyl radical) + [O]C(=O)C1CCC(=O)O1", "bond_dissociation_enthalpy_kcal_per_mol": 89.7}
{"bond": "C-H", "radicals_formed": "COC(=O)C1C[CH]C(=O)O1 + [H] (hydrogen atom)", "bond_dissociation_enthalpy_kcal_per_mol": 96.0}
{"bond": "C-H", "radicals_formed": "COC(=O)C1[CH]CC(=O)O1 + [H] (hydrogen atom)", "bond_dissociation_enthalpy_kcal_per_mol": 99.5}
{"bond": "C-H", "radicals_formed": "[CH2]OC(=O)C1CCC(=O)O1 + [H] (hydrogen atom)", "bond_dissociation_enthalpy_kcal_per_mol": 100.0}
{"bond": "C-O", "radicals_formed": "C[O] (methoxy radical) + O=[C]C1CCC(=O)O1", "bond_dissociation_enthalpy_kcal_per_mol": 100.9}

### CC(N)(O)C(=O)O

{"bond": "C-C", "radicals_formed": "[CH3] (methyl radical) + N[C](O)C(=O)O", "bond_dissociation_enthalpy_kcal_per_mol": 71.6}
{"bond": "C-N", "radicals_formed": "C[C](O)C(=O)O + [NH2] (amino radical)", "bond_dissociation_enthalpy_kcal_per_mol": 75.1}
{"bond": "C-O", "radicals_formed": "C[C](N)C(=O)O + [OH] (hydroxyl radical)", "bond_dissociation_enthalpy_kcal_per_mol": 81.3}
{"bond": "C-C", "radicals_formed": "C[C](N)O + O=[C]O", "bond_dissociation_enthalpy_kcal_per_mol": 88.0}
{"bond": "N-H", "radicals_formed": "CC([NH])(O)C(=O)O + [H] (hydrogen atom)", "bond_dissociation_enthalpy_kcal_per_mol": 103.2}
{"bond": "C-H", "radicals_formed": "[CH2]C(N)(O)C(=O)O + [H] (hydrogen atom)", "bond_dissociation_enthalpy_kcal_per_mol": 103.3}
{"bond": "O-H", "radicals_formed": "CC(N)([O])C(=O)O + [H] (hydrogen atom)", "bond_dissociation_enthalpy_kcal_per_mol": 109.4}
{"bond": "C-O", "radicals_formed": "CC(N)(O)[C]=O + [OH] (hydroxyl radical)", "bond_dissociation_enthalpy_kcal_per_mol": 110.9}

### O=C(S)C(=O)CF

{"bond": "C-C", "radicals_formed": "O=[C]S + O=[C]CF", "bond_dissociation_enthalpy_kcal_per_mol": 70.4}
{"bond": "C-S", "radicals_formed": "O=[C]C(=O)CF + [SH] (sulfanyl radical)", "bond_dissociation_enthalpy_kcal_per_mol": 73.7}
{"bond": "C-C", "radicals_formed": "O=[C]C(=O)S + [CH2]F", "bond_dissociation_enthalpy_kcal_per_mol": 84.6}
{"bond": "C-H", "radicals_formed": "O=C(S)C(=O)[CH]F + [H] (hydrogen atom)", "bond_dissociation_enthalpy_kcal_per_mol": 89.1}
{"bond": "S-H", "radicals_formed": "O=C([S])C(=O)CF + [H] (hydrogen atom)", "bond_dissociation_enthalpy_kcal_per_mol": 90.1}
{"bond": "C-F", "radicals_formed": "[CH2]C(=O)C(=O)S + [F] (fluorine atom)", "bond_dissociation_enthalpy_kcal_per_mol": 100.6}

### CC(=O)NC1CCCCC1C(N)=O

{"bond": "C-C", "radicals_formed": "[CH3] (methyl radical) + NC(=O)C1CCCCC1N[C]=O", "bond_dissociation_enthalpy_kcal_per_mol": 89.1}
{"bond": "C-C", "radicals_formed": "CC(=O)NC1[CH]CCCC1 + N[C]=O", "bond_dissociation_enthalpy_kcal_per_mol": 89.4}
{"bond": "C-H", "radicals_formed": "CC(=O)NC1CCCC[C]1C(N)=O + [H] (hydrogen atom)", "bond_dissociation_enthalpy_kcal_per_mol": 92.9}
{"bond": "C-H", "radicals_formed": "CC(=O)N[C]1CCCCC1C(N)=O + [H] (hydrogen atom)", "bond_dissociation_enthalpy_kcal_per_mol": 94.0}
{"bond": "C-N", "radicals_formed": "C[C]=O (acetyl radical) + [NH]C1CCCCC1C(N)=O", "bond_dissociation_enthalpy_kcal_per_mol": 97.5}
{"bond": "C-H", "radicals_formed": "[CH2]C(=O)NC1CCCCC1C(N)=O + [H] (hydrogen atom)", "bond_dissociation_enthalpy_kcal_per_mol": 98.5}
{"bond": "C-H", "radicals_formed": "CC(=O)NC1C[CH]CCC1C(N)=O + [H] (hydrogen atom)", "bond_dissociation_enthalpy_kcal_per_mol": 99.3}
{"bond": "C-H", "radicals_formed": "CC(=O)NC1CC[CH]CC1C(N)=O + [H] (hydrogen atom)", "bond_dissociation_enthalpy_kcal_per_mol": 99.4}
{"bond": "C-N", "radicals_formed": "CC([NH])=O + NC(=O)C1[CH]CCCC1", "bond_dissociation_enthalpy_kcal_per_mol": 99.6}
{"bond": "C-H", "radicals_formed": "CC(=O)NC1[CH]CCCC1C(N)=O + [H] (hydrogen atom)", "bond_dissociation_enthalpy_kcal_per_mol": 99.6}
{"bond": "C-H", "radicals_formed": "CC(=O)NC1CCC[CH]C1C(N)=O + [H] (hydrogen atom)", "bond_dissociation_enthalpy_kcal_per_mol": 99.8}
{"bond": "C-N", "radicals_formed": "CC(=O)NC1CCCCC1[C]=O + [NH2] (amino radical)", "bond_dissociation_enthalpy_kcal_per_mol": 100.7}
{"bond": "N-H", "radicals_formed": "CC(=O)[N]C1CCCCC1C(N)=O + [H] (hydrogen atom)", "bond_dissociation_enthalpy_kcal_per_mol": 107.8}
{"bond": "N-H", "radicals_formed": "CC(=O)NC1CCCCC1C([NH])=O + [H] (hydrogen atom)", "bond_dissociation_enthalpy_kcal_per_mol": 112.8}